Conformers, calculated (isolated molecules, atoms numbered as in the SMILES, hydrogens last, ±0.4 kJ/mol):

C[C@@H](COB(O)[C@@]1(C)CCCS[C@H]1P(C)C)OC(F)(F)F:

| conformer | shape | relative energy (kJ/mol) |
| --- | --- | --- |
| 1 | C1-C2-C3-O4 43°; C2-C3-O4-B5 87°; C3-O4-B5-O6 -13°; O4-B5-O6-H28 -12°; O4-B5-C7-C8 74°; B5 on C7 axial; C8 on C7 equatorial; P14 on C13 equatorial; hydrogen bond O6-H···O17 2.01 Å | 0.00 |
| 2 | C1-C2-C3-O4 -59°; C2-C3-O4-B5 166°; C3-O4-B5-O6 3°; O4-B5-O6-H28 2°; O4-B5-C7-C8 76°; B5 on C7 axial; C8 on C7 equatorial; P14 on C13 equatorial | 2.36 |
| 3 | C1-C2-C3-O4 -63°; C2-C3-O4-B5 167°; C3-O4-B5-O6 11°; O4-B5-O6-H28 -5°; O4-B5-C7-C8 -125°; B5 on C7 equatorial; C8 on C7 axial; P14 on C13 axial | 4.10 |
| 4 | C1-C2-C3-O4 -62°; C2-C3-O4-B5 -135°; C3-O4-B5-O6 -3°; O4-B5-O6-H28 -2°; O4-B5-C7-C8 115°; B5 on C7 axial; C8 on C7 equatorial; P14 on C13 equatorial | 15.31 |
| 5 | C1-C2-C3-O4 -174°; C2-C3-O4-B5 -159°; C3-O4-B5-O6 165°; O4-B5-O6-H28 -4°; O4-B5-C7-C8 -134°; B5 on C7 equatorial; C8 on C7 axial; P14 on C13 axial | 15.41 |

C[C@@H](COB(O)[C@]1(C)CCCS[C@H]1P(C)C)OC(F)(F)F:

| conformer | shape | relative energy (kJ/mol) |
| --- | --- | --- |
| 1 | C1-C2-C3-O4 -175°; C2-C3-O4-B5 -112°; C3-O4-B5-O6 -7°; O4-B5-O6-H28 171°; O4-B5-C7-C8 36°; B5 on C7 axial; C8 on C7 equatorial; P14 on C13 axial | 0.00 |
| 2 | C1-C2-C3-O4 58°; C2-C3-O4-B5 106°; C3-O4-B5-O6 10°; O4-B5-O6-H28 178°; O4-B5-C7-C8 98°; B5 on C7 equatorial; C8 on C7 axial; P14 on C13 equatorial | 3.04 |
| 3 | C1-C2-C3-O4 -67°; C2-C3-O4-B5 106°; C3-O4-B5-O6 2°; O4-B5-O6-H28 -177°; O4-B5-C7-C8 88°; B5 on C7 equatorial; C8 on C7 axial; P14 on C13 equatorial | 3.62 |
| 4 | C1-C2-C3-O4 55°; C2-C3-O4-B5 -109°; C3-O4-B5-O6 -2°; O4-B5-O6-H28 174°; O4-B5-C7-C8 35°; B5 on C7 axial; C8 on C7 equatorial; P14 on C13 axial | 9.45 |
| 5 | C1-C2-C3-O4 53°; C2-C3-O4-B5 176°; C3-O4-B5-O6 -1°; O4-B5-O6-H28 -180°; O4-B5-C7-C8 -179°; B5 on C7 equatorial; C8 on C7 axial; P14 on C13 equatorial | 12.13 |

OCC[C@@H](F)C(F)F:

| conformer | shape | relative energy (kJ/mol) |
| --- | --- | --- |
| 1 | H9-O1-C2-C3 -177°; O1-C2-C3-C4 62°; C2-C3-C4-F5 64°; C3-C4-C6-F7 68° | 0.00 |
| 2 | H9-O1-C2-C3 -64°; O1-C2-C3-C4 -67°; C2-C3-C4-F5 -58°; C3-C4-C6-F7 172° | 2.86 |
| 3 | H9-O1-C2-C3 180°; O1-C2-C3-C4 -68°; C2-C3-C4-F5 -52°; C3-C4-C6-F7 175° | 3.17 |
| 4 | H9-O1-C2-C3 55°; O1-C2-C3-C4 -76°; C2-C3-C4-F5 58°; C3-C4-C6-F7 59° | 3.56 |
| 5 | H9-O1-C2-C3 -174°; O1-C2-C3-C4 64°; C2-C3-C4-F5 66°; C3-C4-C6-F7 -58° | 4.54 |

15
OCC[C@@H](F)C(F)F conformer 1, 0.00 kJ/mol
O -1.748 -0.793 -1.249
C -1.359 -1.094 0.085
C 0.090 -0.687 0.238
C 0.275 0.795 0.018
F -0.399 1.504 1.005
C 1.720 1.237 0.082
F 2.383 0.725 -0.986
F 2.322 0.764 1.199
H -2.678 -0.994 -1.351
H -1.460 -2.162 0.287
H -1.976 -0.545 0.801
H 0.444 -0.947 1.234
H 0.697 -1.223 -0.492
H -0.134 1.099 -0.945
H 1.822 2.321 0.075

15
OCC[C@@H](F)C(F)F conformer 2, 2.86 kJ/mol
O 0.149 -0.857 1.746
C -0.766 0.161 1.365
C -1.027 0.195 -0.131
C 0.168 0.598 -0.971
F 0.598 1.856 -0.576
C 1.368 -0.321 -0.867
F 2.290 0.054 -1.785
F 0.973 -1.584 -1.186
H -0.240 -1.709 1.539
H -0.317 1.096 1.690
H -1.715 0.045 1.894
H -1.382 -0.778 -0.475
H -1.822 0.916 -0.332
H -0.107 0.659 -2.025
H 1.828 -0.330 0.115

15
OCC[C@@H](F)C(F)F conformer 3, 3.17 kJ/mol
O -1.309 0.761 -1.092
C -1.553 0.029 0.104
C -0.339 0.153 0.999
C 0.906 -0.536 0.478
F 0.604 -1.850 0.152
C 1.527 0.093 -0.753
F 2.687 -0.551 -1.033
F 1.843 1.381 -0.460
H -2.076 0.678 -1.660
H -1.745 -1.022 -0.119
H -2.421 0.435 0.629
H -0.111 1.205 1.170
H -0.581 -0.294 1.964
H 1.679 -0.557 1.248
H 0.889 0.073 -1.629

15
OCC[C@@H](F)C(F)F conformer 4, 3.56 kJ/mol
O 0.873 -1.553 -1.805
C 1.246 -0.275 -1.332
C 0.774 0.002 0.089
C -0.701 0.311 0.167
F -1.440 -0.746 -0.365
C -1.190 0.492 1.587
F -0.494 1.506 2.162
F -2.495 0.842 1.586
H -0.079 -1.636 -1.718
H 0.886 0.514 -2.002
H 2.333 -0.257 -1.359
H 1.309 0.865 0.488
H 1.007 -0.860 0.717
H -0.959 1.203 -0.407
H -1.072 -0.406 2.192

CSC[C@@H](c1nc(C(F)(F)F)co1)[C@@H](Br)[Si](C)(C)CCl:

| conformer | shape | relative energy (kJ/mol) |
| --- | --- | --- |
| 1 | C1-S2-C3-C4 60°; S2-C3-C4-C5 48°; C3-C4-C5-N6 -121°; N6-C7-C8-F9 179°; C3-C4-C14-Br15 63° | 0.00 |
| 2 | C1-S2-C3-C4 74°; S2-C3-C4-C5 61°; C3-C4-C5-N6 56°; N6-C7-C8-F9 60°; C3-C4-C14-Br15 65° | 1.17 |
| 3 | C1-S2-C3-C4 -82°; S2-C3-C4-C5 68°; C3-C4-C5-N6 63°; N6-C7-C8-F9 61°; C3-C4-C14-Br15 60° | 4.30 |
| 4 | C1-S2-C3-C4 75°; S2-C3-C4-C5 65°; C3-C4-C5-N6 40°; N6-C7-C8-F9 179°; C3-C4-C14-Br15 156° | 4.55 |
| 5 | C1-S2-C3-C4 70°; S2-C3-C4-C5 59°; C3-C4-C5-N6 60°; N6-C7-C8-F9 178°; C3-C4-C14-Br15 165° | 6.69 |

CSC[C@@H](c1nc(C(F)(F)F)co1)[C@H](Br)[Si](C)(C)CCl:

| conformer | shape | relative energy (kJ/mol) |
| --- | --- | --- |
| 1 | C1-S2-C3-C4 -72°; S2-C3-C4-C5 172°; C3-C4-C5-N6 -127°; N6-C7-C8-F9 -61°; C3-C4-C14-Br15 -55° | 0.00 |
| 2 | C1-S2-C3-C4 -166°; S2-C3-C4-C5 76°; C3-C4-C5-N6 28°; N6-C7-C8-F9 59°; C3-C4-C14-Br15 71° | 2.19 |
| 3 | C1-S2-C3-C4 73°; S2-C3-C4-C5 64°; C3-C4-C5-N6 -149°; N6-C7-C8-F9 60°; C3-C4-C14-Br15 74° | 5.75 |
| 4 | C1-S2-C3-C4 66°; S2-C3-C4-C5 52°; C3-C4-C5-N6 65°; N6-C7-C8-F9 59°; C3-C4-C14-Br15 177° | 7.13 |
| 5 | C1-S2-C3-C4 65°; S2-C3-C4-C5 51°; C3-C4-C5-N6 69°; N6-C7-C8-F9 60°; C3-C4-C14-Br15 176° | 9.60 |